Calculated effects of one substituent (isolated molecules, 298.15 K, ±2 kJ/mol):

Bond dissociation enthalpy

substituent: molecule | product | bond dissociation enthalpy (kJ/mol)
- cyano: CCC(C)CC#N | CC[C](C)CC#N + [H] | 412
- aminomethyl: CCC(C)CCN | CC[C](C)CCN + [H] | 403
- carboxy: CCC(C)CC(=O)O | CC[C](C)CC(=O)O + [H] | 408
- nitro: CCC(C)C[N+](=O)[O-] | CC[C](C)C[N+](=O)[O-] + [H] | 403
- methoxycarbonyl: CCC(C)CC(=O)OC | CC[C](C)CC(=O)OC + [H] | 407
- benzyl: CCC(C)CCc1ccccc1 | CC[C](C)CCc1ccccc1 + [H] | 403
- isopropyl: CCC(C)CC(C)C | CC[C](C)CC(C)C + [H] | 403
- fluoro: CCC(C)CF | CC[C](C)CF + [H] | 407
- ethyl: CCCC(C)CC | CCC[C](C)CC + [H] | 405
- acetyl: CCC(C)CC(C)=O | CC[C](C)CC(C)=O + [H] | 406
- hydroxymethyl: CCC(C)CCO | CC[C](C)CCO + [H] | 402
- ethynyl: C#CCC(C)CC | C#CC[C](C)CC + [H] | 410
- methyl: CCC(C)CC | CC[C](C)CC + [H] | 406
- mercapto: CCC(C)CS | CC[C](C)CS + [H] | 398
- chloro: CCC(C)CCl | CC[C](C)CCl + [H] | 398
- dimethylamino: CCC(C)CN(C)C | CC[C](C)CN(C)C + [H] | 404
- phenyl: CCC(C)Cc1ccccc1 | CC[C](C)Cc1ccccc1 + [H] | 407
- tert-butyl: CCC(C)CC(C)(C)C | CC[C](C)CC(C)(C)C + [H] | 397
- vinyl: C=CCC(C)CC | C=CC[C](C)CC + [H] | 407
- trifluoromethyl: CCC(C)CC(F)(F)F | CC[C](C)CC(F)(F)F + [H] | 402
- hydroxy: CCC(C)CO | CC[C](C)CO + [H] | 406
- carbamoyl: CCC(C)CC(N)=O | CC[C](C)CC(N)=O + [H] | 406
- methylthio: CCC(C)CSC | CC[C](C)CSC + [H] | 399
- cyclopropyl: CCC(C)CC1CC1 | CC[C](C)CC1CC1 + [H] | 406
- H: CCC(C)C | CC[C](C)C + [H] | 405
- methylsulfonyl: CCC(C)CS(C)(=O)=O | CC[C](C)CS(C)(=O)=O + [H] | 395
- acetamido: CCC(C)CNC(C)=O | CC[C](C)CNC(C)=O + [H] | 409
- formyl: CCC(C)CC=O | CC[C](C)CC=O + [H] | 405
- methoxy: CCC(C)COC | CC[C](C)COC + [H] | 409
- amino: CCC(C)CN | CC[C](C)CN + [H] | 406
- bromo: CCC(C)CBr | CC[C](C)CBr + [H] | 388
- acetoxy: CCC(C)COC(C)=O | CC[C](C)COC(C)=O + [H] | 406

Proton affinity

substituent: molecule | product | proton affinity (kJ/mol)
- 4-fluorophenyl: O=CC(Cc1ccc(F)cc1)C(=O)O | O=C(O)C(C=[OH+])Cc1ccc(F)cc1 | 833
- propargyl: C#CCCC(C=O)C(=O)O | C#CCCC(C=[OH+])C(=O)O | 845
- dihydroxyboryl: O=CC(CB(O)O)C(=O)O | O=C(O)C(C=[OH+])CB(O)O | 797
- propynyl: CC#CCC(C=O)C(=O)O | CC#CCC(C=[OH+])C(=O)O | 837
- isopropyl: CC(C)CC(C=O)C(=O)O | CC(C)CC(C=[OH+])C(=O)O | 839
- chloromethyl: O=CC(CCCl)C(=O)O | O=C(O)C(C=[OH+])CCCl | 834
- 4-cyanophenyl: N#Cc1ccc(CC(C=O)C(=O)O)cc1 | N#Cc1ccc(CC(C=[OH+])C(=O)O)cc1 | 814

substituent: molecule | product | proton affinity (kJ/mol)
- phenyl: c1ccc(-c2ncc(C3CC3)cn2)cc1 | c1ccc(-c2ncc(C3CC3)c[nH+]2)cc1 | 938
- nitro: O=[N+]([O-])c1ncc(C2CC2)cn1 | O=[N+]([O-])c1ncc(C2CC2)c[nH+]1 | 867
- trifluoromethyl: FC(F)(F)c1ncc(C2CC2)cn1 | FC(F)(F)c1ncc(C2CC2)c[nH+]1 | 878
- chloro: Clc1ncc(C2CC2)cn1 | Clc1ncc(C2CC2)c[nH+]1 | 893
- acetoxy: CC(=O)Oc1ncc(C2CC2)cn1 | CC(=O)Oc1ncc(C2CC2)c[nH+]1 | 930
- methoxycarbonyl: COC(=O)c1ncc(C2CC2)cn1 | COC(=O)c1ncc(C2CC2)c[nH+]1 | 937
- aminomethyl: NCc1ncc(C2CC2)cn1 | NCc1ncc(C2CC2)c[nH+]1 | 967
- acetyl: CC(=O)c1ncc(C2CC2)cn1 | CC(=O)c1ncc(C2CC2)c[nH+]1 | 937
- methylthio: CSc1ncc(C2CC2)cn1 | CSc1ncc(C2CC2)c[nH+]1 | 933
- hydroxymethyl: OCc1ncc(C2CC2)cn1 | OCc1ncc(C2CC2)c[nH+]1 | 940
- methoxy: COc1ncc(C2CC2)cn1 | COc1ncc(C2CC2)c[nH+]1 | 938
- methyl: Cc1ncc(C2CC2)cn1 | Cc1ncc(C2CC2)c[nH+]1 | 931
- cyclopropyl: c1nc(C2CC2)ncc1C1CC1 | c1nc(C2CC2)[nH+]cc1C1CC1 | 944
- hydroxy: Oc1ncc(C2CC2)cn1 | Oc1ncc(C2CC2)c[nH+]1 | 918
- fluoro: Fc1ncc(C2CC2)cn1 | Fc1ncc(C2CC2)c[nH+]1 | 875
- formyl: O=Cc1ncc(C2CC2)cn1 | O=Cc1ncc(C2CC2)c[nH+]1 | 915
- ethynyl: C#Cc1ncc(C2CC2)cn1 | C#Cc1ncc(C2CC2)c[nH+]1 | 918
- carbamoyl: NC(=O)c1ncc(C2CC2)cn1 | NC(=O)c1ncc(C2CC2)c[nH+]1 | 943
- dimethylamino: CN(C)c1ncc(C2CC2)cn1 | CN(C)c1ncc(C2CC2)c[nH+]1 | 962
- acetamido: CC(=O)Nc1ncc(C2CC2)cn1 | CC(=O)Nc1ncc(C2CC2)c[nH+]1 | 963
- methylsulfonyl: CS(=O)(=O)c1ncc(C2CC2)cn1 | CS(=O)(=O)c1ncc(C2CC2)c[nH+]1 | 906
- mercapto: Sc1ncc(C2CC2)cn1 | Sc1ncc(C2CC2)c[nH+]1 | 913
- vinyl: C=Cc1ncc(C2CC2)cn1 | C=Cc1ncc(C2CC2)c[nH+]1 | 933
- H: c1ncc(C2CC2)cn1 | c1ncc(C2CC2)c[nH+]1 | 912
- cyano: N#Cc1ncc(C2CC2)cn1 | N#Cc1ncc(C2CC2)c[nH+]1 | 860
- ethyl: CCc1ncc(C2CC2)cn1 | CCc1ncc(C2CC2)c[nH+]1 | 938
- benzyl: c1ccc(Cc2ncc(C3CC3)cn2)cc1 | c1ccc(Cc2ncc(C3CC3)c[nH+]2)cc1 | 957
- tert-butyl: CC(C)(C)c1ncc(C2CC2)cn1 | CC(C)(C)c1ncc(C2CC2)c[nH+]1 | 950
- bromo: Brc1ncc(C2CC2)cn1 | Brc1ncc(C2CC2)c[nH+]1 | 897
- carboxy: O=C(O)c1ncc(C2CC2)cn1 | O=C(O)c1ncc(C2CC2)c[nH+]1 | 912
- isopropyl: CC(C)c1ncc(C2CC2)cn1 | CC(C)c1ncc(C2CC2)c[nH+]1 | 942
- amino: Nc1ncc(C2CC2)cn1 | Nc1ncc(C2CC2)c[nH+]1 | 935